Distorted molecules: calculated positions (Å) and forces (kJ/mol/Å, ±0.9); atoms in the order of the SMILES, hydrogens last

O=C(O)[C@H](Cc1ccc(Cl)cc1)OC(F)(F)F

Energy above the relaxed shape: 94.9 kJ/mol

atom x y z Fx Fy Fz
O1 1.352 2.369 -1.079 75.1 231.6 -341.1
C2 1.224 1.701 -0.138 -32.2 -266.8 117.5
O3 0.625 2.069 0.940 -7.9 -230.4 253.2
C4 1.640 0.258 -0.151 350.3 -126.2 87.7
C5 0.905 -0.603 -1.129 -253.2 15.6 123.6
C6 -0.652 -0.565 -0.783 394.9 230.1 -389.0
C7 -1.143 -1.411 0.079 -340.4 -247.0 355.9
C8 -2.541 -1.363 0.421 222.5 59.8 -154.8
C9 -3.287 -0.440 -0.267 -238.8 -84.7 167.3
Cl10 -5.024 -0.348 0.146 68.6 -0.6 -24.2
C11 -2.807 0.416 -1.186 193.3 193.7 -204.3
C12 -1.423 0.367 -1.487 -153.8 -43.6 90.9
O13 1.601 -0.416 1.157 -27.1 65.9 -35.1
C14 2.726 -0.368 1.916 -172.4 -47.0 3.9
F15 3.673 -1.126 1.396 47.7 -42.6 17.5
F16 2.370 -0.822 3.135 62.9 17.9 -85.1
F17 3.219 0.841 2.037 28.2 72.1 17.4
H18 0.379 2.944 0.851 -85.6 292.5 -28.1
H19 2.753 0.242 -0.461 -152.1 25.6 31.0
H20 1.259 -1.624 -1.063 20.4 -1.7 -9.6
H21 1.067 -0.173 -2.088 8.1 8.9 -90.3
H22 -0.550 -2.126 0.628 26.8 -0.6 -15.2
H23 -2.973 -2.021 1.111 -46.0 -70.3 82.7
H24 -3.405 1.189 -1.687 1.4 -62.6 35.6
H25 -0.994 1.028 -2.218 9.3 10.1 -7.4

ClC1=C[C@H](Cc2ccccc2)C1

Energy above the relaxed shape: 250.4 kJ/mol

atom x y z Fx Fy Fz
Cl1 0.235 -0.523 4.841 5.4 31.5 -155.2
C2 0.445 0.019 3.150 208.4 86.0 136.8
C3 -0.316 0.125 2.071 -242.4 -231.7 360.9
C4 0.618 0.725 1.304 704.8 378.0 -525.5
C5 1.311 -0.083 0.099 -456.0 -64.4 49.4
C6 0.146 -0.111 -0.922 179.2 -191.4 71.1
C7 -0.663 -1.234 -0.985 -23.2 -101.3 85.4
C8 -1.652 -1.337 -1.958 -231.8 -278.6 102.9
C9 -1.912 -0.410 -2.937 155.6 66.5 87.9
C10 -0.933 0.654 -2.888 -186.8 -308.5 194.8
C11 0.001 0.848 -1.895 -147.0 -223.0 -26.0
C12 1.690 0.785 2.399 -197.9 -115.0 396.7
H13 -1.258 -0.242 1.933 -229.8 -57.5 -70.1
H14 0.512 1.787 0.936 -63.6 -100.7 12.3
H15 1.507 -1.134 0.425 13.1 91.7 -16.9
H16 2.124 0.387 -0.359 137.0 79.8 -12.0
H17 -0.590 -2.092 -0.239 13.1 133.1 -98.7
H18 -2.365 -2.248 -1.822 127.1 155.3 -48.6
H19 -2.818 -0.575 -3.557 115.8 70.5 6.2
H20 -1.020 1.380 -3.524 -44.2 386.5 -373.5
H21 0.642 1.640 -1.914 143.3 208.9 -22.1
H22 1.947 1.665 3.002 -32.4 29.0 -76.0
H23 2.543 0.143 2.428 52.2 -44.9 -80.0

FC(F)(F)CC(=S)OCC1CCC1

Energy above the relaxed shape: 453.4 kJ/mol

atom x y z Fx Fy Fz
F1 -0.416 -2.968 2.790 162.7 253.0 -98.7
C2 0.567 -1.986 2.500 255.4 -396.0 31.1
F3 0.122 -0.789 2.531 -120.7 126.4 144.2
F4 1.542 -2.252 3.561 -205.5 121.6 -205.7
C5 1.326 -2.121 1.111 -813.2 -1003.3 162.5
C6 0.255 -1.982 -0.018 347.6 -1163.7 290.6
S7 -0.286 -3.331 -0.808 -46.8 0.8 12.5
O8 0.134 -0.880 -0.303 -30.8 1290.0 -229.5
C9 -0.738 -0.412 -1.300 -122.6 -55.8 -85.5
C10 -0.876 1.060 -1.354 177.8 186.7 4.5
C11 0.429 1.881 -1.601 192.8 -52.8 474.6
C12 -0.215 2.957 -0.480 606.9 473.8 -307.6
C13 -1.013 1.950 -0.094 -773.1 -708.7 426.9
H14 2.017 -1.490 1.119 585.1 486.9 -25.7
H15 1.511 -3.339 1.077 53.8 328.8 6.0
H16 -1.599 -0.952 -0.988 -152.1 -1.0 -47.4
H17 -0.448 -0.799 -2.272 27.7 -23.3 -3.9
H18 -1.535 1.414 -2.133 -65.5 -53.0 -10.3
H19 0.848 2.153 -2.511 8.6 65.9 -183.9
H20 1.340 1.374 -1.019 -183.4 78.4 -106.3
H21 -0.741 3.705 -1.062 -10.3 24.0 0.0
H22 0.461 3.520 0.263 -85.2 -106.4 -116.1
H23 -0.737 1.258 0.827 -18.2 170.9 -155.1
H24 -2.160 2.216 0.056 209.2 -43.0 23.3

N#C[C@@H]1CC[C@@H](C(F)F)CC1

Energy above the relaxed shape: 181.0 kJ/mol

atom x y z Fx Fy Fz
N1 0.344 2.632 3.608 -188.5 -843.4 -828.0
C2 0.125 1.653 2.649 187.3 841.0 829.6
C3 -0.089 0.637 1.615 1.8 3.9 -4.3
C4 1.252 0.163 1.043 7.8 -0.2 0.0
C5 1.029 -0.884 -0.040 -1.7 -2.4 0.5
C6 0.123 -0.347 -1.146 1.2 3.2 -1.9
C7 -0.064 -1.386 -2.222 1.2 -1.5 -1.6
F8 -0.721 -2.473 -1.730 -1.4 -1.7 1.2
F9 -0.825 -0.894 -3.236 -0.6 1.6 -0.6
C10 -1.210 0.130 -0.578 1.1 -1.4 -1.2
C11 -0.995 1.181 0.504 -3.3 7.0 -4.2
H12 -0.588 -0.211 2.091 -2.5 -3.1 4.5
H13 1.777 1.026 0.627 -0.4 1.2 0.3
H14 1.874 -0.238 1.842 -0.3 -0.2 0.1
H15 0.566 -1.771 0.398 0.2 -0.6 0.0
H16 1.990 -1.195 -0.453 -0.8 0.9 0.7
H17 0.625 0.498 -1.630 -1.1 -1.0 0.7
H18 0.875 -1.737 -2.650 0.6 0.2 0.0
H19 -1.832 0.539 -1.374 0.8 -0.2 1.8
H20 -1.744 -0.725 -0.158 -0.6 -1.0 0.5
H21 -1.948 1.497 0.926 -0.4 -0.2 0.6
H22 -0.524 2.070 0.075 -0.1 -1.8 1.2